**Calculated binding of pairs of molecules (isolated molecules, best geometry found, against the relaxed molecules far apart, from a machine-learned potential, ±0.1 kcal/mol)**

{"pair": "bromide, [Br-] with hydroxylamine, NO", "interaction_energy_kcal_per_mol": -15.7, "closest_contact": "Br···H 2.31 Å"}
{"pair": "hydroxide, [OH-] with pyridine, c1ccncc1", "interaction_energy_kcal_per_mol": -19.3, "closest_contact": "O···H 1.71 Å"}
{"pair": "N#C[C@@H]1CC1=O with hydrogen sulfide, S", "interaction_energy_kcal_per_mol": -4.1, "closest_contact": "N···H 2.49 Å"}

6
[Br-] and NO, interaction energy -15.7 kcal/mol
Br -1.835 0.473 -1.481
N 0.627 -0.561 0.703
O 0.890 0.766 0.224
H -0.319 -0.512 1.074
H 0.502 -1.114 -0.143
H 0.136 0.947 -0.377

13
[OH-] and c1ccncc1, interaction energy -19.3 kcal/mol
O -2.575 0.834 1.999
H -3.221 0.336 2.508
C -0.415 0.136 0.313
C -0.581 -0.199 -1.030
C 0.528 -0.467 -1.822
N 1.792 -0.430 -1.381
C 1.949 -0.108 -0.090
C 0.899 0.176 0.774
H -1.285 0.345 0.984
H -1.574 -0.248 -1.457
H 0.405 -0.727 -2.868
H 2.974 -0.078 0.263
H 1.103 0.429 1.806

12
N#C[C@@H]1CC1=O and S, interaction energy -4.1 kcal/mol
N -1.917 -0.585 -1.282
C -0.932 0.021 -1.264
C 0.294 0.762 -1.186
C 1.347 0.343 -0.087
C 0.588 1.576 0.036
O 0.316 2.563 0.640
H 0.693 1.114 -2.126
H 2.384 0.386 -0.389
H 1.060 -0.483 0.552
S -0.814 -2.300 1.771
H -1.628 -1.988 0.755
H -1.392 -1.408 2.581